Calculated reaction enthalpies from bond strengths (isolated molecules, 298.15 K, bond dissociation enthalpies in kJ/mol, machine-learned potential, ±3 kJ/mol)

COC(=O)c1cc(C2CC2)ccc1C#N + chlorine (ClCl) -> COC(=O)c1cc(C2CC2)cc(Cl)c1C#N + hydrogen chloride (Cl); broken C-H in COC(=O)c1cc(C2CC2)ccc1C#N 478.8, Cl-Cl in chlorine (ClCl) 242.0; formed C-Cl in COC(=O)c1cc(C2CC2)cc(Cl)c1C#N 401.5, H-Cl in hydrogen chloride (Cl) 431.1; ΔH 720.8 - 832.6 = -111.8 kJ/mol